Electron affinities of radicals (computed, isolated molecules, 298.15 K, machine-learned potential, ±0.6 kcal/mol):

{"radical": "C#CC1CC[C](C(C)=O)CC1S(C)(=O)=O", "anion": "C#CC1CC[C-](C(C)=O)CC1S(C)(=O)=O", "electron_affinity_kcal_per_mol": 47.3}
{"radical": "C#CC1CCC(C(C)=O)C[C]1S(C)(=O)=O", "anion": "C#CC1CCC(C(C)=O)C[C-]1S(C)(=O)=O", "electron_affinity_kcal_per_mol": 54.3}
{"radical": "C#CC1CCC(C([CH2])=O)CC1S(C)(=O)=O", "anion": "C#CC1CCC(C([CH2-])=O)CC1S(C)(=O)=O", "electron_affinity_kcal_per_mol": 54.8}
{"radical": "C#CC1CCC(C(C)=O)CC1S([CH2])(=O)=O", "anion": "C#CC1CCC(C(C)=O)CC1S([CH2-])(=O)=O", "electron_affinity_kcal_per_mol": 55.9}
{"radical": "[C]#CC1CCC(C(C)=O)CC1S(C)(=O)=O", "anion": "[C-]#CC1CCC(C(C)=O)CC1S(C)(=O)=O", "electron_affinity_kcal_per_mol": 86.0}